## Conformers, computed (gas phase, atoms numbered as in the SMILES, hydrogens last, ±0.1 kcal/mol)

### C=C[C@@H](N/C=C\S(C)(=O)=O)B(O)O

conformer	shape	ΔE (kcal/mol)
1	C1-C2-C3-N4 134°; C2-C3-N4-C5 -59°; C3-N4-C5-C6 -178°; C5-C6-S7-C8 98°; C2-C3-B11-O12 38°; hydrogen bond N4-H···O9 2.02 Å	0.00
2	C1-C2-C3-N4 -11°; C2-C3-N4-C5 -78°; C3-N4-C5-C6 163°; C5-C6-S7-C8 97°; C2-C3-B11-O12 -44°; hydrogen bond N4-H···O10 1.97 Å	0.70
3	C1-C2-C3-N4 134°; C2-C3-N4-C5 -73°; C3-N4-C5-C6 160°; C5-C6-S7-C8 102°; C2-C3-B11-O12 31°; hydrogen bond N4-H···O10 1.96 Å	1.52
4	C1-C2-C3-N4 -9°; C2-C3-N4-C5 -70°; C3-N4-C5-C6 169°; C5-C6-S7-C8 93°; C2-C3-B11-O12 65°; hydrogen bond N4-H···O10 2.02 Å	2.26
5	C1-C2-C3-N4 128°; C2-C3-N4-C5 -65°; C3-N4-C5-C6 -174°; C5-C6-S7-C8 -100°; C2-C3-B11-O12 -108°; hydrogen bond N4-H···O9 2.01 Å	3.58

### C=C[C@@H](N/C=C\S(C)(=O)=O)OC

conformer	shape	ΔE (kcal/mol)
1	C1-C2-C3-N4 -126°; C2-C3-N4-C5 62°; C3-N4-C5-C6 159°; C5-C6-S7-C8 101°; C2-C3-O11-C12 174°; hydrogen bond N4-H···O9 1.97 Å	0.00
2	C1-C2-C3-N4 14°; C2-C3-N4-C5 -169°; C3-N4-C5-C6 -162°; C5-C6-S7-C8 -100°; C2-C3-O11-C12 -66°; hydrogen bond N4-H···O10 1.97 Å	0.85
3	C1-C2-C3-N4 15°; C2-C3-N4-C5 64°; C3-N4-C5-C6 -174°; C5-C6-S7-C8 -107°; C2-C3-O11-C12 168°; hydrogen bond N4-H···O9 1.97 Å	0.92
4	C1-C2-C3-N4 114°; C2-C3-N4-C5 68°; C3-N4-C5-C6 173°; C5-C6-S7-C8 98°; C2-C3-O11-C12 173°; hydrogen bond N4-H···O9 1.97 Å	1.86

### C=C[C@@H](N/C=C/S(C)(=O)=O)S(C)(=O)=O

conformer	shape	ΔE (kcal/mol)
1	C1-C2-C3-N4 -1°; C2-C3-N4-C5 -83°; C3-N4-C5-C6 -3°; C5-C6-S7-C8 -112°; C2-C3-S11-C12 163°	0.00
2	C1-C2-C3-N4 127°; C2-C3-N4-C5 -80°; C3-N4-C5-C6 -7°; C5-C6-S7-C8 -111°; C2-C3-S11-C12 169°	0.86
3	C1-C2-C3-N4 15°; C2-C3-N4-C5 -145°; C3-N4-C5-C6 -10°; C5-C6-S7-C8 113°; C2-C3-S11-C12 -68°	1.23
4	C1-C2-C3-N4 139°; C2-C3-N4-C5 -148°; C3-N4-C5-C6 -160°; C5-C6-S7-C8 110°; C2-C3-S11-C12 177°	1.31
5	C1-C2-C3-N4 123°; C2-C3-N4-C5 -84°; C3-N4-C5-C6 162°; C5-C6-S7-C8 111°; C2-C3-S11-C12 172°	2.18